Acidities (computed, gas phase, 298.15 K, ±0.02 eV)

**C=CCN=C(CCC#N)OC**

ion formed: atom | deprotonation enthalpy (eV)
- C=CCN=C(C[CH-]C#N)OC: C | 15.884

**O=C1NCC1C(F)(F)F**

- O=C1[N-]CC1C(F)(F)F: N | 15.064
- O=C1NC[C-]1C(F)(F)F: C | 15.474

**OCc1cc[nH]c1O**

- [O-]c1[nH]ccc1CO: O | 14.842
- OCc1cc[n-]c1O: N | 15.113

**C=CC(Br)CNC(C)=O**

- C=CC(Br)C[N-]C(C)=O: N | 15.273
- C=CC(Br)CNC([CH2-])=O: C | 16.090

**Cn1cnc(CO)c1B(O)OB(O)O**

- Cn1cnc(CO)c1B([O-])OB(O)O: O | 14.981

**CC(=O)Oc1cccc(O)c1C(C)=O**

- CC(=O)Oc1cccc([O-])c1C(C)=O: O | 14.658
- [CH2-]C(=O)Oc1cccc(O)c1C(C)=O: C | 15.269

**CN(C)CC(=O)Nc1cccc(C(=O)O)c1**

- CN(C)CC(=O)Nc1cccc(C(=O)[O-])c1: O | 14.664
- CN(C)CC(=O)[N-]c1cccc(C(=O)O)c1: N | 14.986
- CN(C)[CH-]C(=O)Nc1cccc(C(=O)O)c1: C | 15.719

**C1CC2NNCC2CN1**

- C1CC2NNCC2C[N-]1: N | 16.664
- C1CC2[N-]NCC2CN1: N | 16.729
- C1CC2N[N-]CC2CN1: N | 16.841